Computed electron affinities of radicals (gas phase, 298.15 K, ±0.5 kcal/mol)

radical: anion, electron affinity (kcal/mol)
- FC1=NC(C(F)(F)F)=C[N]1: Fc1nc(C(F)(F)F)c[n-]1, 82.1